## Enthalpies of homolysis, computed (isolated molecules, 298.15 K, machine-learned potential, ±0.5 kcal/mol)

### COC(=O)CCBr

bond	radicals formed	enthalpy of homolysis (kcal/mol)
C-O	[CH3] + [O]C(=O)CCBr	89.0
C-O	C[O] + O=[C]CCBr	100.6
C-C	CO[C]=O + [CH2]CBr	91.0
C-C	[CH2]C(=O)OC + [CH2]Br	85.7
C-Br	[CH2]CC(=O)OC + [Br]	70.5
C-H	[CH2]OC(=O)CCBr + [H]	99.7
C-H	COC(=O)[CH]CBr + [H]	93.5
C-H	COC(=O)C[CH]Br + [H]	99.3

### N#CCNCF

bond	radicals formed	enthalpy of homolysis (kcal/mol)
C-C	[C]#N + [CH2]NCF	111.6
C-N	[CH2]C#N + [NH]CF	75.9
C-N	N#CC[NH] + [CH2]F	92.6
C-F	[CH2]NCC#N + [F]	111.9
C-H	N#C[CH]NCF + [H]	84.6
N-H	N#CC[N]CF + [H]	101.3
C-H	N#CCN[CH]F + [H]	99.9

### C=CCC=CC1CC1N

bond	radicals formed	enthalpy of homolysis (kcal/mol)
C-C	[CH]=C + [CH2]C=CC1CC1N	84.6
C-C	[CH2]C=C + [CH]=CC1CC1N	87.0
C-C	[CH]=CCC=C + NC1[CH]C1	111.3
C-N	C=CCC=CC1[CH]C1 + [NH2]	95.7
C-H	[CH]=CCC=CC1CC1N + [H]	111.4
C-H	C=[C]CC=CC1CC1N + [H]	108.3
C-H	C=C[CH]C=CC1CC1N + [H]	76.3
C-H	C=CC[C]=CC1CC1N + [H]	109.0
C-H	C=CCC=[C]C1CC1N + [H]	107.1
C-H	C=CCC=C[C]1CC1N + [H]	96.5
C-H	C=CCC=CC1[CH]C1N + [H]	108.6
C-H	C=CCC=CC1C[C]1N + [H]	98.4
N-H	C=CCC=CC1CC1[NH] + [H]	95.4

### NCC(N)C(=O)NCS

bond	radicals formed	enthalpy of homolysis (kcal/mol)
C-N	[NH2] + [CH2]C(N)C(=O)NCS	89.1
C-C	[CH2]N + N[CH]C(=O)NCS	72.7
C-N	NC[CH]C(=O)NCS + [NH2]	84.4
C-C	N[CH]CN + O=[C]NCS	84.9
C-N	NCC(N)[C]=O + [NH]CS	99.5
C-N	[NH]C(=O)C(N)CN + [CH2]S	94.3
C-S	[CH2]NC(=O)C(N)CN + [SH]	68.2
N-H	[NH]CC(N)C(=O)NCS + [H]	100.7
C-H	N[CH]C(N)C(=O)NCS + [H]	94.2
C-H	NC[C](N)C(=O)NCS + [H]	85.4
N-H	[NH]C(CN)C(=O)NCS + [H]	102.2
N-H	NCC(N)C(=O)[N]CS + [H]	111.1
C-H	NCC(N)C(=O)N[CH]S + [H]	94.0
S-H	NCC(N)C(=O)NC[S] + [H]	88.4